**Calculated heats of reaction (gas phase, 298.15 K, from a machine-learned potential, ±0.7 kcal/mol)**

reaction,type,heat of reaction (kcal/mol),ΔG (kcal/mol),log10 K
CC(=O)NCC(=O)OCN + water (O) = CC(=O)NCC(=O)O + NCO,hydrolysis of the C(=O)-O bond,4.4,3.0,-2.2
CC(=O)NCC(=O)OCN + methane (C) = ethane (CC) + NCOC(=O)CNC=O,exchange of groups with methane,8.9,8.7,-6.3
CC(=O)NCC(=O)OCN + methane (C) = CCNC(C)=O + NCOC=O,exchange of groups with methane,9.5,7.3,-5.3
CC(=O)NCC(=O)OCN + water (O) = acetic acid (CC(=O)O) + NCOC(=O)CN,hydrolysis of the C(=O)-N bond,5.7,4.2,-3.1
CC(=O)NCC(=O)OCN(C)C + methane (C) = CC(=O)OCN(C)C + N-methylacetamide (CNC(C)=O),exchange of groups with methane,4.6,0.9,-0.7
CC(=O)NCC(=O)OCN(C)C + methane (C) = ethane (CC) + CN(C)COC(=O)CNC=O,exchange of groups with methane,8.9,8.6,-6.3
CC(=O)NCC(=O)OCN(C)C + chlorine (ClCl) = CC(=O)NCC(=O)OC(Cl)N(C)C + hydrogen chloride (Cl),chlorination of a saturated carbon,-31.3,-30.5,22.3
CC(=O)NCC(=O)OCN(C)C + chlorine (ClCl) = CC(=O)NC(Cl)C(=O)OCN(C)C + hydrogen chloride (Cl),chlorination of a saturated carbon,-28.4,-27.1,19.9
CC(=O)NCC(=O)OCOC(C)=O + methane (C) = ethane (CC) + CC(=O)NCC(=O)OCOC=O,exchange of groups with methane,10.4,10.4,-7.6
CC(=O)NCC(=O)OCOC(C)=O + methane (C) = CC(=O)OCOC=O + CCNC(C)=O,exchange of groups with methane,8.6,5.9,-4.4
CC(=O)NCC(=O)OCOC(C)=O + water (O) = CC(=O)NCC(=O)OCO + acetic acid (CC(=O)O),hydrolysis of the C(=O)-O bond,-2.4,-3.6,2.7
CC(=O)NCC(=O)OCOC(C)=O + water (O) = CC(=O)NCC(=O)O + CC(=O)OCO,hydrolysis of the C(=O)-O bond,-2.6,-4.0,2.9
CC(=O)NCC(=O)OCS + water (O) = acetic acid (CC(=O)O) + NCC(=O)OCS,hydrolysis of the C(=O)-N bond,4.5,2.7,-2.0
CC(=O)NCC(=O)OCS + water (O) = CC(=O)NCC(=O)O + OCS,hydrolysis of the C(=O)-O bond,2.4,0.3,-0.2
CC(=O)NCC(=O)OCS + chlorine (ClCl) = O=C(CCl)NCC(=O)OCS + hydrogen chloride (Cl),chlorination of a saturated carbon,-26.5,-25.2,18.5
CC(=O)NCC(=O)OCS + methane (C) = CC(=O)OCS + N-methylacetamide (CNC(C)=O),exchange of groups with methane,3.0,-0.8,0.6
CC(=O)NCC(=O)OCS(C)(=O)=O + methane (C) = ethane (CC) + CS(=O)(=O)COC(=O)CNC=O,exchange of groups with methane,10.8,9.7,-7.1
CC(=O)NCC(=O)OCS(C)(=O)=O + chlorine (ClCl) = CS(=O)(=O)COC(=O)CNC(=O)CCl + hydrogen chloride (Cl),chlorination of a saturated carbon,-23.6,-23.9,17.5
CC(=O)NCC(=O)OCS(C)(=O)=O + chlorine (ClCl) = CC(=O)NC(Cl)C(=O)OCS(C)(=O)=O + hydrogen chloride (Cl),chlorination of a saturated carbon,-24.9,-24.3,17.8
CC(=O)NCC(=O)OCS(C)(=O)=O + water (O) = CC(=O)NCC(=O)O + CS(=O)(=O)CO,hydrolysis of the C(=O)-O bond,1.5,-1.8,1.3
CC(=O)NCC(=O)OC[N+](=O)[O-] + chlorine (ClCl) = CC(=O)NCC(=O)OC(Cl)[N+](=O)[O-] + hydrogen chloride (Cl),chlorination of a saturated carbon,-22.7,-22.0,16.1
CC(=O)NCC(=O)OC[N+](=O)[O-] + chlorine (ClCl) = CC(=O)NC(Cl)C(=O)OC[N+](=O)[O-] + hydrogen chloride (Cl),chlorination of a saturated carbon,-23.8,-23.1,17.0
CC(=O)NCC(=O)OC[N+](=O)[O-] + water (O) = CC(=O)NCC(=O)O + O=[N+]([O-])CO,hydrolysis of the C(=O)-O bond,-0.5,-2.7,2.0
CC(=O)NCC(=O)OC[N+](=O)[O-] + water (O) = acetic acid (CC(=O)O) + NCC(=O)OC[N+](=O)[O-],hydrolysis of the C(=O)-N bond,4.6,2.8,-2.0
CC(=O)NCOC(=O)CBr + hydrogen chloride (Cl) = CC(=O)NCOC(=O)CCl + hydrogen bromide (Br),exchange of bromine for chlorine,2.4,2.1,-1.5
CC(=O)NCOC(=O)CBr + methane (C) = ethane (CC) + O=CNCOC(=O)CBr,exchange of groups with methane,9.6,9.3,-6.8
CC(=O)NCOC(=O)CBr + chlorine (ClCl) = CC(=O)NC(Cl)OC(=O)CBr + hydrogen chloride (Cl),chlorination of a saturated carbon,-25.9,-25.7,18.8
CC(=O)NCOC(=O)CBr + water (O) = CC(=O)NCO + O=C(O)CBr,hydrolysis of the C(=O)-O bond,3.3,1.5,-1.1
CC(=O)NCOC(=O)CC#N + chlorine (ClCl) = N#CCC(=O)OCNC(=O)CCl + hydrogen chloride (Cl),chlorination of a saturated carbon,-25.8,-24.5,18.0
CC(=O)NCOC(=O)CC#N + chlorine (ClCl) = CC(=O)NC(Cl)OC(=O)CC#N + hydrogen chloride (Cl),chlorination of a saturated carbon,-26.0,-25.3,18.5
CC(=O)NCOC(=O)CC#N + water (O) = CC(=O)NCO + N#CCC(=O)O,hydrolysis of the C(=O)-O bond,3.1,1.5,-1.1
CC(=O)NCOC(=O)CC#N + water (O) = acetic acid (CC(=O)O) + N#CCC(=O)OCN,hydrolysis of the C(=O)-N bond,3.6,1.7,-1.3